Deprotonation enthalpies, calculated (isolated molecules, 298.15 K, ±2 kJ/mol):

**C[Si](C)(C)COC(=O)C1CCNCN(C#N)C1**

ion formed	atom	deprotonation enthalpy (kJ/mol)
C[Si](C)(C)COC(=O)[C-]1CCNCN(C#N)C1	C	1483

**C[Si](C)(C)COc1cnn[nH]1**

ion formed	atom	deprotonation enthalpy (kJ/mol)
C[Si](C)(C)COc1cnn[n-]1	N	1416